Calculated acidities (gas phase, 298.15 K, from a machine-learned potential, ±2 kJ/mol):

NCC1CCCC1C(N)=O:

{"ion_formed": "[NH-]C(=O)C1CCCC1CN", "atom": "N", "deprotonation_enthalpy_kj_per_mol": 1514}
{"ion_formed": "NCC1CCC[C-]1C(N)=O", "atom": "C", "deprotonation_enthalpy_kj_per_mol": 1553}

CS(=O)(=O)c1ccc(N)cc1N:

{"ion_formed": "CS(=O)(=O)c1ccc([NH-])cc1N", "atom": "N", "deprotonation_enthalpy_kj_per_mol": 1466}
{"ion_formed": "CS(=O)(=O)c1ccc(N)cc1[NH-]", "atom": "N", "deprotonation_enthalpy_kj_per_mol": 1482}
{"ion_formed": "[CH2-]S(=O)(=O)c1ccc(N)cc1N", "atom": "C", "deprotonation_enthalpy_kj_per_mol": 1535}

CC(C)CC(C)OC(=O)CCF:

{"ion_formed": "CC(C)CC(C)OC(=O)[CH-]CF", "atom": "C", "deprotonation_enthalpy_kj_per_mol": 1497}